## Bond strengths (calculated, gas phase, 298.15 K, from a machine-learned potential, ±0.5 kcal/mol)

### C=C(C)C=CC1CC1Br

bond: radicals formed, bond dissociation enthalpy (kcal/mol)
C-C: C=[C]C=CC1CC1Br + [CH3], 93.2
C-C: C=[C]C + [CH]=CC1CC1Br, 114.0
C-C: [CH]=CC(=C)C + BrC1[CH]C1, 109.7
C-Br: C=C(C)C=CC1[CH]C1 + [Br], 77.2
C-H: [CH]=C(C)C=CC1CC1Br + [H], 113.0
C-H: [CH2]C(=C)C=CC1CC1Br + [H], 91.4
C-H: C=C(C)[C]=CC1CC1Br + [H], 104.1
C-H: C=C(C)C=[C]C1CC1Br + [H], 107.5
C-H: C=C(C)C=C[C]1CC1Br + [H], 90.0
C-H: C=C(C)C=CC1[CH]C1Br + [H], 107.4
C-H: C=C(C)C=CC1C[C]1Br + [H], 105.3

### CN(C)CNC(=O)C(N)N

C-N: [CH3] + C[N]CNC(=O)C(N)N, 81.0
C-N: C[N]C + [CH2]NC(=O)C(N)N, 75.4
C-N: [CH2]N(C)C + [NH]C(=O)C(N)N, 94.1
C-N: CN(C)C[NH] + NC(N)[C]=O, 100.6
C-C: CN(C)CN[C]=O + N[CH]N, 83.1
C-N: CN(C)CNC(=O)[CH]N + [NH2], 74.7
C-H: [CH2]N(C)CNC(=O)C(N)N + [H], 92.4
C-H: CN(C)[CH]NC(=O)C(N)N + [H], 92.3
N-H: CN(C)C[N]C(=O)C(N)N + [H], 110.5
C-H: CN(C)CNC(=O)[C](N)N + [H], 82.4
N-H: CN(C)CNC(=O)C([NH])N + [H], 100.6